**Bond dissociation enthalpy by substituent, computed (isolated molecules, 298.15 K, from a machine-learned potential, ±2 kJ/mol)**

{"substituent": "vinyl", "molecule": "C=CN(B(O)O)C(=O)O", "product": "C=CN([C]=O)B(O)O + [OH]", "bond_dissociation_enthalpy_kj_per_mol": 457}
{"substituent": "aminomethyl", "molecule": "NCN(B(O)O)C(=O)O", "product": "NCN([C]=O)B(O)O + [OH]", "bond_dissociation_enthalpy_kj_per_mol": 457}
{"substituent": "hydroxy", "molecule": "O=C(O)N(O)B(O)O", "product": "O=[C]N(O)B(O)O + [OH]", "bond_dissociation_enthalpy_kj_per_mol": 460}
{"substituent": "fluoromethyl", "molecule": "O=C(O)N(CF)B(O)O", "product": "O=[C]N(CF)B(O)O + [OH]", "bond_dissociation_enthalpy_kj_per_mol": 463}
{"substituent": "2-oxopropyl", "molecule": "CC(=O)CN(B(O)O)C(=O)O", "product": "CC(=O)CN([C]=O)B(O)O + [OH]", "bond_dissociation_enthalpy_kj_per_mol": 466}
{"substituent": "propynyl", "molecule": "CC#CN(B(O)O)C(=O)O", "product": "CC#CN([C]=O)B(O)O + [OH]", "bond_dissociation_enthalpy_kj_per_mol": 466}
{"substituent": "H", "molecule": "O=C(O)NB(O)O", "product": "O=[C]NB(O)O + [OH]", "bond_dissociation_enthalpy_kj_per_mol": 469}

{"substituent": "methoxycarbonyl", "molecule": "COC(=O)CCCCNC(C)=O", "product": "COC(=O)CCC[CH]NC(C)=O + [H]", "bond_dissociation_enthalpy_kj_per_mol": 379}
{"substituent": "amino", "molecule": "CC(=O)NCCCCN", "product": "CC(=O)N[CH]CCCN + [H]", "bond_dissociation_enthalpy_kj_per_mol": 379}
{"substituent": "aminomethyl", "molecule": "CC(=O)NCCCCCN", "product": "CC(=O)N[CH]CCCCN + [H]", "bond_dissociation_enthalpy_kj_per_mol": 380}
{"substituent": "carboxy", "molecule": "CC(=O)NCCCCC(=O)O", "product": "CC(=O)N[CH]CCCC(=O)O + [H]", "bond_dissociation_enthalpy_kj_per_mol": 381}
{"substituent": "mercapto", "molecule": "CC(=O)NCCCCS", "product": "CC(=O)N[CH]CCCS + [H]", "bond_dissociation_enthalpy_kj_per_mol": 381}
{"substituent": "methylthio", "molecule": "CSCCCCNC(C)=O", "product": "CSCCC[CH]NC(C)=O + [H]", "bond_dissociation_enthalpy_kj_per_mol": 382}
{"substituent": "formyl", "molecule": "CC(=O)NCCCCC=O", "product": "CC(=O)N[CH]CCCC=O + [H]", "bond_dissociation_enthalpy_kj_per_mol": 382}
{"substituent": "dimethylamino", "molecule": "CC(=O)NCCCCN(C)C", "product": "CC(=O)N[CH]CCCN(C)C + [H]", "bond_dissociation_enthalpy_kj_per_mol": 382}
{"substituent": "methylsulfonyl", "molecule": "CC(=O)NCCCCS(C)(=O)=O", "product": "CC(=O)N[CH]CCCS(C)(=O)=O + [H]", "bond_dissociation_enthalpy_kj_per_mol": 382}
{"substituent": "methoxy", "molecule": "COCCCCNC(C)=O", "product": "COCCC[CH]NC(C)=O + [H]", "bond_dissociation_enthalpy_kj_per_mol": 386}
{"substituent": "acetyl", "molecule": "CC(=O)CCCCNC(C)=O", "product": "CC(=O)CCC[CH]NC(C)=O + [H]", "bond_dissociation_enthalpy_kj_per_mol": 386}
{"substituent": "chloro", "molecule": "CC(=O)NCCCCCl", "product": "CC(=O)N[CH]CCCCl + [H]", "bond_dissociation_enthalpy_kj_per_mol": 387}
{"substituent": "ethynyl", "molecule": "C#CCCCCNC(C)=O", "product": "C#CCCC[CH]NC(C)=O + [H]", "bond_dissociation_enthalpy_kj_per_mol": 390}
{"substituent": "methyl", "molecule": "CCCCCNC(C)=O", "product": "CCCC[CH]NC(C)=O + [H]", "bond_dissociation_enthalpy_kj_per_mol": 391}
{"substituent": "vinyl", "molecule": "C=CCCCCNC(C)=O", "product": "C=CCCC[CH]NC(C)=O + [H]", "bond_dissociation_enthalpy_kj_per_mol": 391}
{"substituent": "isopropyl", "molecule": "CC(=O)NCCCCC(C)C", "product": "CC(=O)N[CH]CCCC(C)C + [H]", "bond_dissociation_enthalpy_kj_per_mol": 391}
{"substituent": "H", "molecule": "CCCCNC(C)=O", "product": "CCC[CH]NC(C)=O + [H]", "bond_dissociation_enthalpy_kj_per_mol": 391}
{"substituent": "trifluoromethyl", "molecule": "CC(=O)NCCCCC(F)(F)F", "product": "CC(=O)N[CH]CCCC(F)(F)F + [H]", "bond_dissociation_enthalpy_kj_per_mol": 391}
{"substituent": "phenyl", "molecule": "CC(=O)NCCCCc1ccccc1", "product": "CC(=O)N[CH]CCCc1ccccc1 + [H]", "bond_dissociation_enthalpy_kj_per_mol": 392}
{"substituent": "fluoro", "molecule": "CC(=O)NCCCCF", "product": "CC(=O)N[CH]CCCF + [H]", "bond_dissociation_enthalpy_kj_per_mol": 393}
{"substituent": "hydroxy", "molecule": "CC(=O)NCCCCO", "product": "CC(=O)N[CH]CCCO + [H]", "bond_dissociation_enthalpy_kj_per_mol": 393}
{"substituent": "benzyl", "molecule": "CC(=O)NCCCCCc1ccccc1", "product": "CC(=O)N[CH]CCCCc1ccccc1 + [H]", "bond_dissociation_enthalpy_kj_per_mol": 394}
{"substituent": "tert-butyl", "molecule": "CC(=O)NCCCCC(C)(C)C", "product": "CC(=O)N[CH]CCCC(C)(C)C + [H]", "bond_dissociation_enthalpy_kj_per_mol": 394}
{"substituent": "acetamido", "molecule": "CC(=O)NCCCCNC(C)=O", "product": "CC(=O)N[CH]CCCNC(C)=O + [H]", "bond_dissociation_enthalpy_kj_per_mol": 395}
{"substituent": "ethyl", "molecule": "CCCCCCNC(C)=O", "product": "CCCCC[CH]NC(C)=O + [H]", "bond_dissociation_enthalpy_kj_per_mol": 395}
{"substituent": "cyano", "molecule": "CC(=O)NCCCCC#N", "product": "CC(=O)N[CH]CCCC#N + [H]", "bond_dissociation_enthalpy_kj_per_mol": 396}
{"substituent": "cyclopropyl", "molecule": "CC(=O)NCCCCC1CC1", "product": "CC(=O)N[CH]CCCC1CC1 + [H]", "bond_dissociation_enthalpy_kj_per_mol": 397}
{"substituent": "acetoxy", "molecule": "CC(=O)NCCCCOC(C)=O", "product": "CC(=O)N[CH]CCCOC(C)=O + [H]", "bond_dissociation_enthalpy_kj_per_mol": 398}
{"substituent": "bromo", "molecule": "CC(=O)NCCCCBr", "product": "CC(=O)N[CH]CCCBr + [H]", "bond_dissociation_enthalpy_kj_per_mol": 398}
{"substituent": "nitro", "molecule": "CC(=O)NCCCC[N+](=O)[O-]", "product": "CC(=O)N[CH]CCC[N+](=O)[O-] + [H]", "bond_dissociation_enthalpy_kj_per_mol": 399}
{"substituent": "hydroxymethyl", "molecule": "CC(=O)NCCCCCO", "product": "CC(=O)N[CH]CCCCO + [H]", "bond_dissociation_enthalpy_kj_per_mol": 402}
{"substituent": "carbamoyl", "molecule": "CC(=O)NCCCCC(N)=O", "product": "CC(=O)N[CH]CCCC(N)=O + [H]", "bond_dissociation_enthalpy_kj_per_mol": 405}

{"substituent": "amino", "molecule": "NCCNC(=O)NCN", "product": "[CH2]CN + [NH]C(=O)NCN", "bond_dissociation_enthalpy_kj_per_mol": 383}
{"substituent": "cyclopropyl", "molecule": "NCCNC(=O)NCC1CC1", "product": "[CH2]CN + [NH]C(=O)NCC1CC1", "bond_dissociation_enthalpy_kj_per_mol": 383}
{"substituent": "benzyl", "molecule": "NCCNC(=O)NCCc1ccccc1", "product": "[CH2]CN + [NH]C(=O)NCCc1ccccc1", "bond_dissociation_enthalpy_kj_per_mol": 384}
{"substituent": "methyl", "molecule": "CCNC(=O)NCCN", "product": "CCNC([NH])=O + [CH2]CN", "bond_dissociation_enthalpy_kj_per_mol": 384}
{"substituent": "ethyl", "molecule": "CCCNC(=O)NCCN", "product": "CCCNC([NH])=O + [CH2]CN", "bond_dissociation_enthalpy_kj_per_mol": 384}
{"substituent": "isopropyl", "molecule": "CC(C)CNC(=O)NCCN", "product": "CC(C)CNC([NH])=O + [CH2]CN", "bond_dissociation_enthalpy_kj_per_mol": 385}
{"substituent": "mercapto", "molecule": "NCCNC(=O)NCS", "product": "[CH2]CN + [NH]C(=O)NCS", "bond_dissociation_enthalpy_kj_per_mol": 385}
{"substituent": "tert-butyl", "molecule": "CC(C)(C)CNC(=O)NCCN", "product": "CC(C)(C)CNC([NH])=O + [CH2]CN", "bond_dissociation_enthalpy_kj_per_mol": 386}
{"substituent": "H", "molecule": "CNC(=O)NCCN", "product": "CNC([NH])=O + [CH2]CN", "bond_dissociation_enthalpy_kj_per_mol": 386}
{"substituent": "aminomethyl", "molecule": "NCCNC(=O)NCCN", "product": "[CH2]CN + [NH]C(=O)NCCN", "bond_dissociation_enthalpy_kj_per_mol": 387}
{"substituent": "phenyl", "molecule": "NCCNC(=O)NCc1ccccc1", "product": "[CH2]CN + [NH]C(=O)NCc1ccccc1", "bond_dissociation_enthalpy_kj_per_mol": 389}
{"substituent": "vinyl", "molecule": "C=CCNC(=O)NCCN", "product": "C=CCNC([NH])=O + [CH2]CN", "bond_dissociation_enthalpy_kj_per_mol": 389}
{"substituent": "methoxycarbonyl", "molecule": "COC(=O)CNC(=O)NCCN", "product": "COC(=O)CNC([NH])=O + [CH2]CN", "bond_dissociation_enthalpy_kj_per_mol": 390}
{"substituent": "acetyl", "molecule": "CC(=O)CNC(=O)NCCN", "product": "CC(=O)CNC([NH])=O + [CH2]CN", "bond_dissociation_enthalpy_kj_per_mol": 391}
{"substituent": "methylthio", "molecule": "CSCNC(=O)NCCN", "product": "CSCNC([NH])=O + [CH2]CN", "bond_dissociation_enthalpy_kj_per_mol": 391}
{"substituent": "ethynyl", "molecule": "C#CCNC(=O)NCCN", "product": "C#CCNC([NH])=O + [CH2]CN", "bond_dissociation_enthalpy_kj_per_mol": 391}
{"substituent": "acetoxy", "molecule": "CC(=O)OCNC(=O)NCCN", "product": "CC(=O)OCNC([NH])=O + [CH2]CN", "bond_dissociation_enthalpy_kj_per_mol": 391}
{"substituent": "dimethylamino", "molecule": "CN(C)CNC(=O)NCCN", "product": "CN(C)CNC([NH])=O + [CH2]CN", "bond_dissociation_enthalpy_kj_per_mol": 392}
{"substituent": "methoxy", "molecule": "COCNC(=O)NCCN", "product": "COCNC([NH])=O + [CH2]CN", "bond_dissociation_enthalpy_kj_per_mol": 393}
{"substituent": "bromo", "molecule": "NCCNC(=O)NCBr", "product": "[CH2]CN + [NH]C(=O)NCBr", "bond_dissociation_enthalpy_kj_per_mol": 394}
{"substituent": "acetamido", "molecule": "CC(=O)NCNC(=O)NCCN", "product": "CC(=O)NCNC([NH])=O + [CH2]CN", "bond_dissociation_enthalpy_kj_per_mol": 394}
{"substituent": "formyl", "molecule": "NCCNC(=O)NCC=O", "product": "[CH2]CN + [NH]C(=O)NCC=O", "bond_dissociation_enthalpy_kj_per_mol": 395}
{"substituent": "carbamoyl", "molecule": "NCCNC(=O)NCC(N)=O", "product": "[CH2]CN + [NH]C(=O)NCC(N)=O", "bond_dissociation_enthalpy_kj_per_mol": 396}
{"substituent": "hydroxy", "molecule": "NCCNC(=O)NCO", "product": "[CH2]CN + [NH]C(=O)NCO", "bond_dissociation_enthalpy_kj_per_mol": 396}
{"substituent": "fluoro", "molecule": "NCCNC(=O)NCF", "product": "[CH2]CN + [NH]C(=O)NCF", "bond_dissociation_enthalpy_kj_per_mol": 396}
{"substituent": "chloro", "molecule": "NCCNC(=O)NCCl", "product": "[CH2]CN + [NH]C(=O)NCCl", "bond_dissociation_enthalpy_kj_per_mol": 396}
{"substituent": "trifluoromethyl", "molecule": "NCCNC(=O)NCC(F)(F)F", "product": "[CH2]CN + [NH]C(=O)NCC(F)(F)F", "bond_dissociation_enthalpy_kj_per_mol": 397}
{"substituent": "carboxy", "molecule": "NCCNC(=O)NCC(=O)O", "product": "[CH2]CN + [NH]C(=O)NCC(=O)O", "bond_dissociation_enthalpy_kj_per_mol": 398}
{"substituent": "cyano", "molecule": "N#CCNC(=O)NCCN", "product": "N#CCNC([NH])=O + [CH2]CN", "bond_dissociation_enthalpy_kj_per_mol": 401}
{"substituent": "hydroxymethyl", "molecule": "NCCNC(=O)NCCO", "product": "[CH2]CN + [NH]C(=O)NCCO", "bond_dissociation_enthalpy_kj_per_mol": 403}
{"substituent": "methylsulfonyl", "molecule": "CS(=O)(=O)CNC(=O)NCCN", "product": "CS(=O)(=O)CNC([NH])=O + [CH2]CN", "bond_dissociation_enthalpy_kj_per_mol": 406}
{"substituent": "nitro", "molecule": "NCCNC(=O)NC[N+](=O)[O-]", "product": "[CH2]CN + [NH]C(=O)NC[N+](=O)[O-]", "bond_dissociation_enthalpy_kj_per_mol": 409}